**Computed geometry and vibrations (isolated molecules, Å, at the energy minimum)**

CNc1occc1CCC[C@H]1C[C@H](Br)c2c(n[nH]c2C(F)(F)F)N1, C15H18BrF3N4O:

Vibrational wavenumbers, cm⁻¹: 19, 24, 29, 36, 50, 59, 74, 84, 94, 113, 130, 146, 168, 192, 221, 230, 248, 270, 297, 313, 331, 341, 389, 405, 409, 434, 451, 485, 492, 497, 513, 536, 567, 596, 602, 623, 630, 632, 650, 690, 698, 718, 731, 753, 764, 775, 808, 831, 853, 881, 903, 925, 952, 977, 993, 1019, 1037, 1064, 1068, 1076, 1094, 1112, 1132, 1158, 1158, 1162, 1180, 1189, 1192, 1206, 1210, 1220, 1227, 1244, 1265, 1281, 1292, 1315, 1327, 1335, 1355, 1371, 1376, 1380, 1395, 1399, 1440, 1446, 1456, 1471, 1481, 1483, 1489, 1498, 1501, 1505, 1526, 1544, 1574, 1576, 1660, 1683, 2972, 3015, 3019, 3029, 3032, 3042, 3068, 3078, 3091, 3114, 3115, 3138, 3154, 3247, 3298, 3570, 3589, 3683
Zero-point energy: 207.4 kcal/mol
Entropy at 298.15 K (vibrations below 60 cm^-1 counted as 60): 665.4 J/(mol K)
Rotational constants (GHz): 0.427, 0.107, 0.091

42
C15H18BrF3N4O
N -1.947 1.346 1.202
C 1.698 -1.764 -1.771
H -1.661 0.420 0.917
F 0.425 -3.706 -5.549
H -3.973 1.010 1.793
H 0.169 -0.605 0.145
H 0.796 1.784 0.820
C 0.495 -0.002 2.835
H 0.760 -0.508 3.765
H 2.013 -4.169 -3.634
C 0.409 0.676 -1.538
C -0.238 -0.308 -2.505
N 1.692 -3.336 -3.176
Br -2.020 -0.850 -1.796
N 2.056 -0.918 -0.743
H -0.315 1.426 -1.226
H 0.523 2.029 5.048
F -0.590 -1.803 -5.363
C -1.149 3.049 4.119
C -3.384 1.546 1.044
H -3.610 2.606 1.120
F -1.320 -3.525 -4.305
C 0.982 -0.021 -0.308
H 2.418 -0.522 1.999
C -0.199 2.099 4.252
H -3.664 1.201 0.052
O -1.895 2.814 2.993
H -0.082 -0.727 2.255
C 0.628 -1.493 -2.655
H -1.441 3.901 4.703
C -0.211 -2.893 -4.694
C 0.672 -2.542 -3.550
H 1.226 1.177 -2.065
C 1.520 0.975 0.708
H 2.436 1.408 0.303
H -0.497 0.155 -3.451
H 2.556 -1.380 0.001
N 2.346 -2.879 -2.085
C 1.783 0.365 2.083
C -1.394 1.691 2.423
C -0.354 1.188 3.148
H 2.341 1.083 2.686

CNc1occc1CCC[C@H]1C[C@@H](Br)c2c(n[nH]c2C(F)(F)F)N1, C15H18BrF3N4O:

Vibrational wavenumbers, cm⁻¹: 12, 24, 32, 46, 50, 58, 73, 85, 91, 123, 138, 151, 170, 183, 203, 212, 249, 252, 275, 314, 323, 334, 369, 394, 395, 433, 445, 469, 489, 510, 530, 539, 566, 594, 605, 626, 642, 647, 686, 696, 707, 729, 738, 764, 771, 773, 828, 848, 855, 881, 905, 918, 942, 986, 1012, 1031, 1044, 1062, 1069, 1074, 1100, 1111, 1149, 1157, 1158, 1172, 1180, 1189, 1195, 1204, 1216, 1220, 1232, 1252, 1277, 1279, 1292, 1324, 1328, 1334, 1362, 1371, 1376, 1383, 1395, 1402, 1442, 1447, 1458, 1476, 1482, 1484, 1490, 1494, 1502, 1508, 1527, 1540, 1564, 1575, 1656, 1691, 2998, 3017, 3020, 3020, 3032, 3052, 3060, 3068, 3078, 3096, 3115, 3116, 3156, 3244, 3302, 3539, 3584, 3688
Zero-point energy: 207.5 kcal/mol
Entropy at 298.15 K (vibrations below 60 cm^-1 counted as 60): 666.6 J/(mol K)
Rotational constants (GHz): 0.297, 0.137, 0.114

42
C15H18BrF3N4O
H 3.207 -1.042 0.792
F -5.591 0.543 0.125
H 1.756 -0.510 2.841
C 1.520 0.433 2.338
H 0.056 -2.489 -2.754
C 2.401 1.367 -1.613
H -3.338 1.962 -2.078
C -0.907 -0.151 2.414
H 0.638 -3.859 -1.812
C 1.670 -0.724 -1.442
H -1.145 0.723 3.023
C 3.251 -0.001 0.459
C -3.310 0.615 -0.455
C 1.550 1.106 -2.629
C -2.319 0.395 0.481
H 2.595 1.917 1.193
H 4.306 0.211 0.272
C 0.912 -2.892 -2.222
C 0.268 0.203 1.504
H 1.179 1.677 -3.459
H 0.641 1.705 0.114
H 0.433 -0.635 0.815
F -4.636 -1.304 -0.422
H 1.279 1.160 3.118
H 1.733 -3.021 -2.932
C 2.765 0.914 1.592
C -1.298 1.298 0.100
H 1.902 -2.430 -0.471
C 2.486 0.168 -0.816
C -2.140 -0.551 1.610
N -1.627 2.018 -0.967
H 2.918 2.296 -1.443
H -2.075 -1.579 1.263
N 1.252 -2.005 -1.113
F -5.056 0.191 -1.926
Br -3.695 -0.584 2.813
H -0.632 -0.965 3.083
N -2.866 1.584 -1.279
H 3.565 1.016 2.327
C -4.653 0.007 -0.656
O 1.090 -0.182 -2.540
N -0.085 1.414 0.756